A relaxed molecule: calculated positions (pm); atoms in the order of the SMILES, hydrogens last

Positions:
C1 -192.1 -358.2 158.8
C2 -210.4 -260.1 46.3
O3 -285.7 -281.2 -46.4
C4 -129.5 -132.6 54.4
C5 -148.9 -46.3 -68.3
O6 -81.0 79.8 -53.4
C7 51.3 76.8 -74.1
O8 113.5 -22.7 -101.9
C9 109.8 212.1 -58.1
C10 241.1 228.7 -71.3
C11 308.9 360.8 -58.0
F12 406.0 352.3 37.0
F13 222.3 457.2 -18.7
H14 -213.0 -310.0 254.4
H15 -88.4 -391.8 161.8
H16 -258.0 -443.4 144.9
H17 -159.9 -78.3 144.3
H18 -24.3 -158.1 67.0
H19 -253.4 -20.6 -82.0
H20 -112.3 -96.6 -157.3
H21 43.3 294.0 -35.7
H22 304.7 144.1 -94.0
H23 356.2 393.8 -150.4

Bonds of each atom but hydrogen, with their lengths:
C1: C2 150.4, H14 109.1, H15 109.0, H16 108.6
C2: C1 150.4, O3 121.3, C4 151.2
O3: C2 121.3
C4: C2 151.2, C5 151.3, H17 109.3, H18 109.0
C5: C4 151.3, O6 144.0, H19 108.5, H20 108.6
O6: C5 144.0, C7 133.9
C7: O6 133.9, O8 120.6, C9 148.3
O8: C7 120.6
C9: C7 148.3, C10 133.0, H21 107.8
C10: C9 133.0, C11 149.1, H22 108.2
C11: C10 149.1, F12 136.1, F13 135.4, H23 108.9
F12: C11 136.1
F13: C11 135.4

Double bonds: C2=O3, C7=O8, C9=C10

C9=C10 E: C7 and C11 on opposite sides

SMILES: CC(=O)CCOC(=O)/C=C/C(F)F